Molecules in contact, computed (isolated molecules, best geometry found, against the relaxed molecules far apart, ±0.1 kcal/mol)

pair: interaction energy (kcal/mol)
CN(C)N=O with chlorobenzene (Clc1ccccc1): -5.5
CC(=O)NCP with water (O): -7.9

23
CN(C)N=O and Clc1ccccc1, interaction energy -5.5 kcal/mol
C 0.112 -1.427 -1.253
N 0.981 -0.368 -1.724
C 0.558 0.589 -2.720
N 2.206 -0.246 -1.254
O 2.512 -1.091 -0.414
H -0.005 -1.357 -0.173
H -0.850 -1.313 -1.743
H 0.545 -2.398 -1.486
H 0.313 0.083 -3.654
H 1.382 1.275 -2.885
H -0.314 1.141 -2.371
Cl -1.792 2.512 -0.259
C -1.126 1.330 0.825
C 0.245 1.304 1.042
C 0.772 0.349 1.904
C -0.066 -0.559 2.542
C -1.438 -0.517 2.313
C -1.978 0.429 1.449
H 0.887 2.010 0.535
H 1.840 0.305 2.057
H 0.350 -1.301 3.207
H -2.092 -1.223 2.805
H -3.041 0.472 1.260

17
CC(=O)NCP and O, interaction energy -7.9 kcal/mol
C -0.783 -0.973 -1.345
C -0.034 -0.032 -0.440
O 0.780 0.781 -0.864
N -0.311 -0.116 0.880
C 0.338 0.756 1.836
P -0.028 0.360 3.599
H -1.459 -0.389 -1.966
H -1.352 -1.719 -0.796
H -0.075 -1.459 -2.011
H -0.989 -0.782 1.201
H 0.053 1.795 1.658
H 1.418 0.707 1.697
H 0.215 -1.029 3.510
H -1.427 0.217 3.453
O 1.028 0.322 -3.622
H 1.578 0.947 -4.094
H 1.048 0.615 -2.698